Bond strengths, calculated (gas phase, 298.15 K, from a machine-learned potential, ±0.02 eV):

CC1c2c(c[nH]c2O)CCC1(C=NO)C(F)(F)F

{"bond": "N-O", "radicals_formed": "CC1c2c(c[nH]c2O)CCC1(C=[N])C(F)(F)F + [OH]", "bond_dissociation_enthalpy_ev": 2.697}
{"bond": "O-H", "radicals_formed": "CC1c2c(c[nH]c2[O])CCC1(C=NO)C(F)(F)F + [H]", "bond_dissociation_enthalpy_ev": 2.790}
{"bond": "C-C", "radicals_formed": "[CH3] + ON=CC1(C(F)(F)F)[CH]c2c(c[nH]c2O)CC1", "bond_dissociation_enthalpy_ev": 3.195}
{"bond": "N-H", "radicals_formed": "CC1C2=C(O)[N]C=C2CCC1(C=NO)C(F)(F)F + [H]", "bond_dissociation_enthalpy_ev": 3.419}
{"bond": "C-C", "radicals_formed": "CC1[C](C=NO)CCc2c[nH]c(O)c21 + F[C](F)F", "bond_dissociation_enthalpy_ev": 3.459}
{"bond": "C-H", "radicals_formed": "C[C]1c2c(c[nH]c2O)CCC1(C=NO)C(F)(F)F + [H]", "bond_dissociation_enthalpy_ev": 3.695}
{"bond": "O-H", "radicals_formed": "CC1c2c(c[nH]c2O)CCC1(C=N[O])C(F)(F)F + [H]", "bond_dissociation_enthalpy_ev": 3.707}
{"bond": "C-H", "radicals_formed": "CC1c2c(c[nH]c2O)[CH]CC1(C=NO)C(F)(F)F + [H]", "bond_dissociation_enthalpy_ev": 3.721}
{"bond": "C-C", "radicals_formed": "CC1[C](C(F)(F)F)CCc2c[nH]c(O)c21 + [CH]=NO", "bond_dissociation_enthalpy_ev": 3.964}
{"bond": "C-H", "radicals_formed": "CC1c2c(c[nH]c2O)C[CH]C1(C=NO)C(F)(F)F + [H]", "bond_dissociation_enthalpy_ev": 4.305}
{"bond": "C-H", "radicals_formed": "[CH2]C1c2c(c[nH]c2O)CCC1(C=NO)C(F)(F)F + [H]", "bond_dissociation_enthalpy_ev": 4.344}
{"bond": "C-H", "radicals_formed": "CC1c2c(c[nH]c2O)CCC1([C]=NO)C(F)(F)F + [H]", "bond_dissociation_enthalpy_ev": 4.543}
{"bond": "C-O", "radicals_formed": "CC1c2[c][nH]cc2CCC1(C=NO)C(F)(F)F + [OH]", "bond_dissociation_enthalpy_ev": 4.996}
{"bond": "C-H", "radicals_formed": "CC1c2c([c][nH]c2O)CCC1(C=NO)C(F)(F)F + [H]", "bond_dissociation_enthalpy_ev": 5.169}
{"bond": "C-F", "radicals_formed": "CC1c2c(c[nH]c2O)CCC1(C=NO)[C](F)F + [F]", "bond_dissociation_enthalpy_ev": 5.442}

C=C(C)NC(N)=O

{"bond": "C-N", "radicals_formed": "C=C(C)[NH] + N[C]=O", "bond_dissociation_enthalpy_ev": 3.451}
{"bond": "C-H", "radicals_formed": "[CH2]C(=C)NC(N)=O + [H]", "bond_dissociation_enthalpy_ev": 3.901}
{"bond": "N-H", "radicals_formed": "C=C(C)[N]C(N)=O + [H]", "bond_dissociation_enthalpy_ev": 3.909}
{"bond": "C-N", "radicals_formed": "C=C(C)N[C]=O + [NH2]", "bond_dissociation_enthalpy_ev": 4.136}
{"bond": "C-C", "radicals_formed": "C=[C]NC(N)=O + [CH3]", "bond_dissociation_enthalpy_ev": 4.216}
{"bond": "C-N", "radicals_formed": "C=[C]C + [NH]C(N)=O", "bond_dissociation_enthalpy_ev": 4.454}
{"bond": "N-H", "radicals_formed": "C=C(C)NC([NH])=O + [H]", "bond_dissociation_enthalpy_ev": 4.607}
{"bond": "C-H", "radicals_formed": "[CH]=C(C)NC(N)=O + [H]", "bond_dissociation_enthalpy_ev": 4.929}

O=[N+]([O-])c1cccc(NCC2CC2)c1

{"bond": "C-N", "radicals_formed": "[NH]c1cccc([N+](=O)[O-])c1 + [CH2]C1CC1", "bond_dissociation_enthalpy_ev": 3.198}
{"bond": "C-N", "radicals_formed": "O=[N+][O-] + [c]1cccc(NCC2CC2)c1", "bond_dissociation_enthalpy_ev": 3.227}
{"bond": "N-H", "radicals_formed": "O=[N+]([O-])c1cccc([N]CC2CC2)c1 + [H]", "bond_dissociation_enthalpy_ev": 3.934}
{"bond": "C-H", "radicals_formed": "O=[N+]([O-])c1cccc(N[CH]C2CC2)c1 + [H]", "bond_dissociation_enthalpy_ev": 3.941}
{"bond": "C-C", "radicals_formed": "[CH2]Nc1cccc([N+](=O)[O-])c1 + [CH]1CC1", "bond_dissociation_enthalpy_ev": 3.954}
{"bond": "C-N", "radicals_formed": "O=[N+]([O-])c1c[c]ccc1 + [NH]CC1CC1", "bond_dissociation_enthalpy_ev": 4.459}
{"bond": "C-H", "radicals_formed": "O=[N+]([O-])c1cccc(NC[C]2CC2)c1 + [H]", "bond_dissociation_enthalpy_ev": 4.656}
{"bond": "C-H", "radicals_formed": "O=[N+]([O-])c1cccc(NCC2[CH]C2)c1 + [H]", "bond_dissociation_enthalpy_ev": 4.732}
{"bond": "C-H", "radicals_formed": "O=[N+]([O-])c1c[c]cc(NCC2CC2)c1 + [H]", "bond_dissociation_enthalpy_ev": 4.904}
{"bond": "C-H", "radicals_formed": "O=[N+]([O-])c1cc[c]c(NCC2CC2)c1 + [H]", "bond_dissociation_enthalpy_ev": 4.917}
{"bond": "C-H", "radicals_formed": "O=[N+]([O-])c1[c]c(NCC2CC2)ccc1 + [H]", "bond_dissociation_enthalpy_ev": 5.004}
{"bond": "C-H", "radicals_formed": "O=[N+]([O-])c1[c]ccc(NCC2CC2)c1 + [H]", "bond_dissociation_enthalpy_ev": 5.050}

CC(=O)OCNc1cccc(O)c1

{"bond": "C-N", "radicals_formed": "[CH2]OC(C)=O + [NH]c1cccc(O)c1", "bond_dissociation_enthalpy_ev": 3.380}
{"bond": "C-O", "radicals_formed": "CC([O])=O + [CH2]Nc1cccc(O)c1", "bond_dissociation_enthalpy_ev": 3.690}
{"bond": "O-H", "radicals_formed": "CC(=O)OCNc1cccc([O])c1 + [H]", "bond_dissociation_enthalpy_ev": 3.763}
{"bond": "N-H", "radicals_formed": "CC(=O)OC[N]c1cccc(O)c1 + [H]", "bond_dissociation_enthalpy_ev": 4.025}
{"bond": "C-C", "radicals_formed": "[CH3] + O=[C]OCNc1cccc(O)c1", "bond_dissociation_enthalpy_ev": 4.072}
{"bond": "C-H", "radicals_formed": "CC(=O)O[CH]Nc1cccc(O)c1 + [H]", "bond_dissociation_enthalpy_ev": 4.232}
{"bond": "C-H", "radicals_formed": "[CH2]C(=O)OCNc1cccc(O)c1 + [H]", "bond_dissociation_enthalpy_ev": 4.276}
{"bond": "C-O", "radicals_formed": "C[C]=O + [O]CNc1cccc(O)c1", "bond_dissociation_enthalpy_ev": 4.416}
{"bond": "C-N", "radicals_formed": "CC(=O)OC[NH] + Oc1c[c]ccc1", "bond_dissociation_enthalpy_ev": 4.528}
{"bond": "C-O", "radicals_formed": "CC(=O)OCNc1c[c]ccc1 + [OH]", "bond_dissociation_enthalpy_ev": 4.833}
{"bond": "C-H", "radicals_formed": "CC(=O)OCNc1c[c]cc(O)c1 + [H]", "bond_dissociation_enthalpy_ev": 4.880}
{"bond": "C-H", "radicals_formed": "CC(=O)OCNc1[c]c(O)ccc1 + [H]", "bond_dissociation_enthalpy_ev": 4.923}
{"bond": "C-H", "radicals_formed": "CC(=O)OCNc1[c]ccc(O)c1 + [H]", "bond_dissociation_enthalpy_ev": 4.924}
{"bond": "C-H", "radicals_formed": "CC(=O)OCNc1cc[c]c(O)c1 + [H]", "bond_dissociation_enthalpy_ev": 4.957}

N#Cc1cc2ccc(C(F)(F)F)cc2o1

{"bond": "C-C", "radicals_formed": "N#Cc1cc2cc[c]cc2o1 + F[C](F)F", "bond_dissociation_enthalpy_ev": 4.769}
{"bond": "C-H", "radicals_formed": "N#Cc1cc2[c]cc(C(F)(F)F)cc2o1 + [H]", "bond_dissociation_enthalpy_ev": 4.968}
{"bond": "C-H", "radicals_formed": "N#Cc1cc2c[c]c(C(F)(F)F)cc2o1 + [H]", "bond_dissociation_enthalpy_ev": 4.984}
{"bond": "C-H", "radicals_formed": "N#Cc1cc2ccc(C(F)(F)F)[c]c2o1 + [H]", "bond_dissociation_enthalpy_ev": 5.086}
{"bond": "C-F", "radicals_formed": "N#Cc1cc2ccc([C](F)F)cc2o1 + [F]", "bond_dissociation_enthalpy_ev": 5.099}
{"bond": "C-H", "radicals_formed": "N#Cc1[c]c2ccc(C(F)(F)F)cc2o1 + [H]", "bond_dissociation_enthalpy_ev": 5.269}
{"bond": "C-C", "radicals_formed": "[C]#N + FC(F)(F)c1ccc2c[c]oc2c1", "bond_dissociation_enthalpy_ev": 5.931}

Nc1cccc(C(=O)NCCc2ccccc2)c1

{"bond": "C-C", "radicals_formed": "[CH2]NC(=O)c1cccc(N)c1 + [CH2]c1ccccc1", "bond_dissociation_enthalpy_ev": 3.141}
{"bond": "C-H", "radicals_formed": "Nc1cccc(C(=O)NC[CH]c2ccccc2)c1 + [H]", "bond_dissociation_enthalpy_ev": 3.918}
{"bond": "N-H", "radicals_formed": "[NH]c1cccc(C(=O)NCCc2ccccc2)c1 + [H]", "bond_dissociation_enthalpy_ev": 3.989}
{"bond": "C-H", "radicals_formed": "Nc1cccc(C(=O)N[CH]Cc2ccccc2)c1 + [H]", "bond_dissociation_enthalpy_ev": 4.033}
{"bond": "C-N", "radicals_formed": "[NH]C(=O)c1cccc(N)c1 + [CH2]Cc1ccccc1", "bond_dissociation_enthalpy_ev": 4.200}
{"bond": "C-N", "radicals_formed": "Nc1cccc([C]=O)c1 + [NH]CCc1ccccc1", "bond_dissociation_enthalpy_ev": 4.247}
{"bond": "C-C", "radicals_formed": "Nc1c[c]ccc1 + O=[C]NCCc1ccccc1", "bond_dissociation_enthalpy_ev": 4.431}
{"bond": "C-N", "radicals_formed": "[NH2] + O=C(NCCc1ccccc1)c1c[c]ccc1", "bond_dissociation_enthalpy_ev": 4.541}
{"bond": "C-C", "radicals_formed": "[CH2]CNC(=O)c1cccc(N)c1 + [c]1ccccc1", "bond_dissociation_enthalpy_ev": 4.554}
{"bond": "N-H", "radicals_formed": "Nc1cccc(C(=O)[N]CCc2ccccc2)c1 + [H]", "bond_dissociation_enthalpy_ev": 4.654}
{"bond": "C-H", "radicals_formed": "Nc1cc[c]c(C(=O)NCCc2ccccc2)c1 + [H]", "bond_dissociation_enthalpy_ev": 4.856}
{"bond": "C-H", "radicals_formed": "Nc1[c]c(C(=O)NCCc2ccccc2)ccc1 + [H]", "bond_dissociation_enthalpy_ev": 4.861}
{"bond": "C-H", "radicals_formed": "Nc1cccc(C(=O)NCCc2[c]cccc2)c1 + [H]", "bond_dissociation_enthalpy_ev": 4.874}
{"bond": "C-H", "radicals_formed": "Nc1cccc(C(=O)NCCc2c[c]ccc2)c1 + [H]", "bond_dissociation_enthalpy_ev": 4.878}
{"bond": "C-H", "radicals_formed": "Nc1c[c]cc(C(=O)NCCc2ccccc2)c1 + [H]", "bond_dissociation_enthalpy_ev": 4.883}
{"bond": "C-H", "radicals_formed": "Nc1cccc(C(=O)NCCc2cc[c]cc2)c1 + [H]", "bond_dissociation_enthalpy_ev": 4.895}
{"bond": "C-H", "radicals_formed": "Nc1[c]ccc(C(=O)NCCc2ccccc2)c1 + [H]", "bond_dissociation_enthalpy_ev": 4.916}

O=Cc1cccc(CC[N+](=O)[O-])c1

{"bond": "C-N", "radicals_formed": "[CH2]Cc1cccc(C=O)c1 + O=[N+][O-]", "bond_dissociation_enthalpy_ev": 2.707}
{"bond": "C-C", "radicals_formed": "[CH2]c1cccc(C=O)c1 + [CH2][N+](=O)[O-]", "bond_dissociation_enthalpy_ev": 3.420}
{"bond": "C-H", "radicals_formed": "O=Cc1cccc([CH]C[N+](=O)[O-])c1 + [H]", "bond_dissociation_enthalpy_ev": 3.921}
{"bond": "C-H", "radicals_formed": "O=[C]c1cccc(CC[N+](=O)[O-])c1 + [H]", "bond_dissociation_enthalpy_ev": 3.956}
{"bond": "C-H", "radicals_formed": "O=Cc1cccc(C[CH][N+](=O)[O-])c1 + [H]", "bond_dissociation_enthalpy_ev": 4.217}
{"bond": "C-C", "radicals_formed": "[CH]=O + O=[N+]([O-])CCc1c[c]ccc1", "bond_dissociation_enthalpy_ev": 4.302}
{"bond": "C-C", "radicals_formed": "O=Cc1c[c]ccc1 + [CH2]C[N+](=O)[O-]", "bond_dissociation_enthalpy_ev": 4.530}
{"bond": "C-H", "radicals_formed": "O=Cc1cc[c]c(CC[N+](=O)[O-])c1 + [H]", "bond_dissociation_enthalpy_ev": 4.899}
{"bond": "C-H", "radicals_formed": "O=Cc1c[c]cc(CC[N+](=O)[O-])c1 + [H]", "bond_dissociation_enthalpy_ev": 4.914}
{"bond": "C-H", "radicals_formed": "O=Cc1[c]c(CC[N+](=O)[O-])ccc1 + [H]", "bond_dissociation_enthalpy_ev": 4.926}
{"bond": "C-H", "radicals_formed": "O=Cc1[c]ccc(CC[N+](=O)[O-])c1 + [H]", "bond_dissociation_enthalpy_ev": 4.932}

NCc1cc(O)[nH]n1

{"bond": "C-N", "radicals_formed": "[NH2] + [CH2]c1cc(O)[nH]n1", "bond_dissociation_enthalpy_ev": 3.260}
{"bond": "O-H", "radicals_formed": "NCc1cc([O])[nH]n1 + [H]", "bond_dissociation_enthalpy_ev": 3.297}
{"bond": "C-H", "radicals_formed": "N[CH]c1cc(O)[nH]n1 + [H]", "bond_dissociation_enthalpy_ev": 3.522}
{"bond": "N-H", "radicals_formed": "NCC1=N[N]C(O)=C1 + [H]", "bond_dissociation_enthalpy_ev": 4.042}
{"bond": "N-H", "radicals_formed": "[NH]Cc1cc(O)[nH]n1 + [H]", "bond_dissociation_enthalpy_ev": 4.342}
{"bond": "C-C", "radicals_formed": "[CH2]N + Oc1c[c]n[nH]1", "bond_dissociation_enthalpy_ev": 4.370}
{"bond": "C-O", "radicals_formed": "NCc1c[c][nH]n1 + [OH]", "bond_dissociation_enthalpy_ev": 5.005}
{"bond": "C-H", "radicals_formed": "NCc1[c]c(O)[nH]n1 + [H]", "bond_dissociation_enthalpy_ev": 5.236}